Isomers of C11H17F2N3OS2, calculated (isolated molecules, 298.15 K, ±0.013 eV)

isomer: relative enthalpy (eV)
CC(C)[C@@H]1CCCCS[C@]1(Oc1nnns1)C(F)F: 0.000
CC(C)[C@@H]1CCCCS[C@@]1(Oc1nnns1)C(F)F: 0.012